Reaction enthalpies from bond strengths (calculated, gas phase, 298.15 K, bond dissociation enthalpies in kcal/mol, machine-learned potential, ±0.6 kcal/mol):

Clc1cc(Oc2ccccc2)n[nH]1 + OO -> OOc1ccccc1 + Oc1cc(Cl)[nH]n1: ΔH -5.8 kcal/mol
  broken: O-C in Clc1cc(Oc2ccccc2)n[nH]1 84.3, O-O in OO 50.1
  formed: O-O in OOc1ccccc1 22.7, C-O in Oc1cc(Cl)[nH]n1 117.5

Clc1cc[nH]n1 + BrBr -> Br + Clc1n[nH]cc1Br: ΔH -6.5 kcal/mol
  broken: H-C in Clc1cc[nH]n1 122.1, Br-Br in BrBr 46.0
  formed: H-Br in Br 87.2, C-Br in Clc1n[nH]cc1Br 87.4

Clc1ccc(-c2ccn[nH]2)cc1 + Cl -> Clc1ccc(-c2cc(Cl)n[nH]2)cc1 + [H][H]: ΔH 16.5 kcal/mol
  broken: C-H in Clc1ccc(-c2ccn[nH]2)cc1 117.4, Cl-H in Cl 103.0
  formed: C-Cl in Clc1ccc(-c2cc(Cl)n[nH]2)cc1 99.8, H-H in [H][H] 104.1